Calculated electron affinities of radicals (gas phase, 298.15 K, machine-learned potential, ±2 kJ/mol):

radical,anion,electron affinity (kJ/mol)
[C]#Cc1cccnc1-c1ccccc1,[C-]#Cc1cccnc1-c1ccccc1,336.3
[C]#Cc1cccnc1Br,[C-]#Cc1cccnc1Br,346.0
[C]#Cc1cccnc1C,[C-]#Cc1cccnc1C,327.0
[C]#Cc1cccnc1C(C)=O,[C-]#Cc1cccnc1C(C)=O,325.4
C#Cc1cccnc1C([CH2])=O,C#Cc1cccnc1C([CH2-])=O,198.4
[C]#Cc1cccnc1C(F)(F)F,[C-]#Cc1cccnc1C(F)(F)F,356.5
[C]#Cc1cccnc1CN,[C-]#Cc1cccnc1CN,338.3
C#Cc1cccnc1C[NH],C#Cc1cccnc1C[NH-],101.9
[C]#Cc1cccnc1F,[C-]#Cc1cccnc1F,340.2
[C]#Cc1cccnc1N(C)C,[C-]#Cc1cccnc1N(C)C,292.8
[C]#Cc1cccnc1O,[C-]#Cc1cccnc1O,354.4
C#Cc1cccnc1[O],C#Cc1cccnc1[O-],282.6
[C]#Cc1cccnc1OC(C)=O,[C-]#Cc1cccnc1OC(C)=O,349.2
C#Cc1cccnc1OC([CH2])=O,C#Cc1cccnc1OC([CH2-])=O,211.1